Conformers, computed (isolated molecules, atoms numbered as in the SMILES, hydrogens last, machine-learned potential, ±0.4 kJ/mol):

C=C/C=C(/OC(F)(F)F)C(=O)c1ccco1:

{"conformer": "1", "shape": "C1-C2-C3-C4 -180°; C3-C4-O5-C6 94°; C4-O5-C6-F7 -69°; C3-C4-C10-O11 -24°; C4-C10-C12-C13 -8°", "relative_energy_kj_per_mol": 0.00}
{"conformer": "2", "shape": "C1-C2-C3-C4 -180°; C3-C4-O5-C6 -103°; C4-O5-C6-F7 -54°; C3-C4-C10-O11 27°; C4-C10-C12-C13 -172°", "relative_energy_kj_per_mol": 3.13}
{"conformer": "3", "shape": "C1-C2-C3-C4 -179°; C3-C4-O5-C6 -51°; C4-O5-C6-F7 -42°; C3-C4-C10-O11 -32°; C4-C10-C12-C13 171°", "relative_energy_kj_per_mol": 6.11}
{"conformer": "4", "shape": "C1-C2-C3-C4 179°; C3-C4-O5-C6 109°; C4-O5-C6-F7 173°; C3-C4-C10-O11 130°; C4-C10-C12-C13 166°", "relative_energy_kj_per_mol": 9.25}

C=C/C=C(\OC(F)(F)F)C(=O)c1ccco1:

{"conformer": "1", "shape": "C1-C2-C3-C4 179°; C3-C4-O5-C6 97°; C4-O5-C6-F7 170°; C3-C4-C10-O11 -20°; C4-C10-C12-C13 -10°", "relative_energy_kj_per_mol": 0.00}
{"conformer": "2", "shape": "C1-C2-C3-C4 -179°; C3-C4-O5-C6 -102°; C4-O5-C6-F7 69°; C3-C4-C10-O11 19°; C4-C10-C12-C13 -175°", "relative_energy_kj_per_mol": 1.69}
{"conformer": "3", "shape": "C1-C2-C3-C4 -180°; C3-C4-O5-C6 101°; C4-O5-C6-F7 172°; C3-C4-C10-O11 158°; C4-C10-C12-C13 171°", "relative_energy_kj_per_mol": 3.58}

C=C/C=C(\OC)C(=O)C#N:

{"conformer": "1", "shape": "C1-C2-C3-C4 178°; C3-C4-O5-C6 134°; C3-C4-C7-O8 171°", "relative_energy_kj_per_mol": 0.00}
{"conformer": "2", "shape": "C1-C2-C3-C4 179°; C3-C4-O5-C6 -97°; C3-C4-C7-O8 3°", "relative_energy_kj_per_mol": 7.75}
{"conformer": "3", "shape": "C1-C2-C3-C4 -12°; C3-C4-O5-C6 -122°; C3-C4-C7-O8 -173°", "relative_energy_kj_per_mol": 11.44}
{"conformer": "4", "shape": "C1-C2-C3-C4 -14°; C3-C4-O5-C6 -89°; C3-C4-C7-O8 -2°", "relative_energy_kj_per_mol": 19.18}

C=C/C=C(/OC)C(=O)C(N)=O:

{"conformer": "1", "shape": "C1-C2-C3-C4 179°; C3-C4-O5-C6 7°; C3-C4-C7-O8 42°; C4-C7-C9-N10 -155°; C7-C9-N10-H19 -12°", "relative_energy_kj_per_mol": 0.00}
{"conformer": "2", "shape": "C1-C2-C3-C4 45°; C3-C4-O5-C6 1°; C3-C4-C7-O8 -133°; C4-C7-C9-N10 -165°; C7-C9-N10-H19 -169°", "relative_energy_kj_per_mol": 11.41}
{"conformer": "3", "shape": "C1-C2-C3-C4 178°; C3-C4-O5-C6 -142°; C3-C4-C7-O8 -141°; C4-C7-C9-N10 -157°; C7-C9-N10-H19 -169°", "relative_energy_kj_per_mol": 11.81}
{"conformer": "4", "shape": "C1-C2-C3-C4 -179°; C3-C4-O5-C6 135°; C3-C4-C7-O8 -39°; C4-C7-C9-N10 165°; C7-C9-N10-H19 171°", "relative_energy_kj_per_mol": 12.99}

C=C/C=C(\OC)C(=O)C1CC1:

{"conformer": "1", "shape": "C1-C2-C3-C4 180°; C3-C4-O5-C6 -109°; C3-C4-C7-O8 17°; C4-C7-C9-C10 -141°", "relative_energy_kj_per_mol": 0.00}
{"conformer": "2", "shape": "C1-C2-C3-C4 -178°; C3-C4-O5-C6 -139°; C3-C4-C7-O8 -156°; C4-C7-C9-C10 -140°", "relative_energy_kj_per_mol": 0.61}
{"conformer": "3", "shape": "C1-C2-C3-C4 178°; C3-C4-O5-C6 135°; C3-C4-C7-O8 157°; C4-C7-C9-C10 137°", "relative_energy_kj_per_mol": 0.66}
{"conformer": "4", "shape": "C1-C2-C3-C4 -13°; C3-C4-O5-C6 -104°; C3-C4-C7-O8 12°; C4-C7-C9-C10 153°", "relative_energy_kj_per_mol": 12.31}

C=C/C=C(\OC)C(=O)CC:

{"conformer": "1", "shape": "C1-C2-C3-C4 -179°; C3-C4-O5-C6 -121°; C3-C4-C7-O8 -171°; C4-C7-C9-C10 177°", "relative_energy_kj_per_mol": 0.00}
{"conformer": "2", "shape": "C1-C2-C3-C4 -178°; C3-C4-O5-C6 88°; C3-C4-C7-O8 -7°; C4-C7-C9-C10 -176°", "relative_energy_kj_per_mol": 1.44}
{"conformer": "3", "shape": "C1-C2-C3-C4 -179°; C3-C4-O5-C6 -137°; C3-C4-C7-O8 -166°; C4-C7-C9-C10 75°", "relative_energy_kj_per_mol": 4.14}
{"conformer": "4", "shape": "C1-C2-C3-C4 -179°; C3-C4-O5-C6 94°; C3-C4-C7-O8 -13°; C4-C7-C9-C10 -72°", "relative_energy_kj_per_mol": 4.62}